Molecules in contact, calculated (gas phase, best geometry found, against the relaxed molecules far apart, from a machine-learned potential, ±0.004 eV)

pair: binding energy (eV)
- [O-][N+]#CC(F)F with fluoroform, FC(F)F: 0.171
- CO[SiH2]CF with pyridine, c1ccncc1: 0.269
- NC(=S)NS with ammonia, N: 0.414
- C[C@@H](C#N)CO with 2-pyridone, O=c1cccc[nH]1: 0.672